Calculated conformers (gas phase, atoms numbered as in the SMILES, hydrogens last, from a machine-learned potential, ±0.1 kcal/mol)

CCc1c(N)c(OC)nc2cc(S)nnc12

| conformer | shape | relative energy (kcal/mol) |
| --- | --- | --- |
| 1 | C1-C2-C3-C4 88°; C3-C4-N5-H22 -29°; C4-C6-O7-C8 180°; C11-C12-S13-H28 180° | 0.00 |
| 2 | C1-C2-C3-C4 87°; C3-C4-N5-H22 -29°; C4-C6-O7-C8 180°; C11-C12-S13-H28 0° | 1.33 |

CNCc1nnno1

| conformer | shape | relative energy (kcal/mol) |
| --- | --- | --- |
| 1 | C1-N2-C3-C4 66°; N2-C3-C4-N5 19° | 0.00 |
| 2 | C1-N2-C3-C4 -76°; N2-C3-C4-N5 110° | 1.25 |
| 3 | C1-N2-C3-C4 -180°; N2-C3-C4-N5 84° | 1.38 |
| 4 | C1-N2-C3-C4 87°; N2-C3-C4-N5 120° | 1.74 |

CCO[C@@H]1C[C@@H]2C[C@@H](S(N)(=O)=O)CC[C@]21C(C)C

| conformer | shape | relative energy (kcal/mol) |
| --- | --- | --- |
| 1 | C1-C2-O3-C4 -180°; C2-O3-C4-C5 -69°; C7-C8-S9-N10 -166°; C8-S9-N10-H31 -122°; C14-C15-C16-C17 64°; C5 on C6 equatorial; S9 on C8 axial; C16 on C15 axial; C4 on C15 equatorial | 0.00 |
| 2 | C1-C2-O3-C4 -180°; C2-O3-C4-C5 -72°; C7-C8-S9-N10 -59°; C8-S9-N10-H31 119°; C14-C15-C16-C17 63° | 0.37 |
| 3 | C1-C2-O3-C4 -179°; C2-O3-C4-C5 -70°; C7-C8-S9-N10 76°; C8-S9-N10-H31 118°; C14-C15-C16-C17 64° | 1.49 |
| 4 | C1-C2-O3-C4 -76°; C2-O3-C4-C5 -67°; C7-C8-S9-N10 -60°; C8-S9-N10-H31 -116°; C14-C15-C16-C17 64° | 1.70 |

CCO[C@@H]1C[C@@H]2C[C@H](S(N)(=O)=O)CC[C@@]21C(C)C

| conformer | shape | relative energy (kcal/mol) |
| --- | --- | --- |
| 1 | C1-C2-O3-C4 -179°; C2-O3-C4-C5 -71°; C7-C8-S9-N10 174°; C8-S9-N10-H31 115°; C14-C15-C16-C17 67° | 0.00 |
| 2 | C1-C2-O3-C4 173°; C2-O3-C4-C5 -168°; C7-C8-S9-N10 -65°; C8-S9-N10-H31 123°; C14-C15-C16-C17 68° | 1.40 |
| 3 | C1-C2-O3-C4 -179°; C2-O3-C4-C5 -71°; C7-C8-S9-N10 179°; C8-S9-N10-H31 -118°; C14-C15-C16-C17 69° | 2.28 |
| 4 | C1-C2-O3-C4 -176°; C2-O3-C4-C5 -172°; C7-C8-S9-N10 -63°; C8-S9-N10-H31 -123°; C14-C15-C16-C17 61° | 2.31 |
| 5 | C1-C2-O3-C4 178°; C2-O3-C4-C5 -74°; C7-C8-S9-N10 -62°; C8-S9-N10-H31 115°; C14-C15-C16-C17 68° | 2.32 |